# Conformers (calculated, gas phase, atoms numbered as in the SMILES, hydrogens last, ±0.1 kcal/mol)

## CS[C@@H]1CC[C@H](S(=O)(=O)N[C@@H]2C[C@H]2S(N)(=O)=O)N1

conformer: shape | ΔE (kcal/mol)
1: C1-S2-C3-C4 58°; C5-C6-S7-O8 -52°; C6-S7-N10-C11 -55°; S7-N10-C11-C12 179°; C12-C13-S14-N15 -85°; hydrogen bond N18-H···O17 2.27 Å | 0.00
2: C1-S2-C3-C4 -177°; C5-C6-S7-O8 65°; C6-S7-N10-C11 61°; S7-N10-C11-C12 135°; C12-C13-S14-N15 -88° | 2.24
3: C1-S2-C3-C4 -75°; C5-C6-S7-O8 175°; C6-S7-N10-C11 66°; S7-N10-C11-C12 130°; C12-C13-S14-N15 -86° | 2.72
4: C1-S2-C3-C4 -73°; C5-C6-S7-O8 -45°; C6-S7-N10-C11 -59°; S7-N10-C11-C12 178°; C12-C13-S14-N15 38°; hydrogen bond N18-H···O16 2.27 Å | 2.89
5: C1-S2-C3-C4 -172°; C5-C6-S7-O8 -65°; C6-S7-N10-C11 -58°; S7-N10-C11-C12 158°; C12-C13-S14-N15 41° | 2.97

## CS[C@@H]1CC[C@@H](S)[C@@H]1NS(=O)(=O)[C@H]1CC[C@H]2NCS[C@H](NN)[C@H]21

1: C1-S2-C3-C4 -142°; C5-C6-S7-H33 176°; C6-C8-N9-S10 154°; C8-N9-S10-O11 98°; N9-S10-C13-C14 -174° | 0.00
2: C1-S2-C3-C4 59°; C5-C6-S7-H33 -58°; C6-C8-N9-S10 129°; C8-N9-S10-O11 147°; N9-S10-C13-C14 -174° | 3.38
3: C1-S2-C3-C4 -83°; C5-C6-S7-H33 174°; C6-C8-N9-S10 170°; C8-N9-S10-O11 -41°; N9-S10-C13-C14 -176°; hydrogen bond N21-H···O12 1.98 Å | 3.63
4: C1-S2-C3-C4 -85°; C5-C6-S7-H33 55°; C6-C8-N9-S10 126°; C8-N9-S10-O11 148°; N9-S10-C13-C14 -175° | 4.69
5: C1-S2-C3-C4 -171°; C5-C6-S7-H33 38°; C6-C8-N9-S10 86°; C8-N9-S10-O11 -171°; N9-S10-C13-C14 71°; C15 on C16 equatorial; N21 on C20 axial; C13 on C23 axial | 6.05

## CS[C@@H]1CC[C@H](S)[C@@H]1NS(=O)(=O)[C@@H]1CC[C@@H]2NCS[C@H](NN)[C@@H]21

1: C1-S2-C3-C4 -125°; C5-C6-S7-H33 -170°; C6-C8-N9-S10 153°; C8-N9-S10-O11 -51°; N9-S10-C13-C14 43°; hydrogen bond N21-H···N17 2.22 Å | 0.00
2: C1-S2-C3-C4 -61°; C5-C6-S7-H33 -67°; C6-C8-N9-S10 142°; C8-N9-S10-O11 -22°; N9-S10-C13-C14 52°; hydrogen bond N21-H···N17 2.25 Å | 3.31
3: C1-S2-C3-C4 -95°; C5-C6-S7-H33 177°; C6-C8-N9-S10 150°; C8-N9-S10-O11 18°; N9-S10-C13-C14 -65°; hydrogen bond N21-H···N17 2.29 Å | 4.61
4: C1-S2-C3-C4 -150°; C5-C6-S7-H33 -60°; C6-C8-N9-S10 160°; C8-N9-S10-O11 18°; N9-S10-C13-C14 64°; C15 on C16 axial; N21 on C20 axial; C13 on C23 equatorial | 7.20
5: C1-S2-C3-C4 -65°; C5-C6-S7-H33 112°; C6-C8-N9-S10 160°; C8-N9-S10-O11 12°; N9-S10-C13-C14 -66°; hydrogen bond N21-H···O12 2.04 Å | 7.89

## CS[C@@H]1CC[C@@](Sc2nccc3cnccc23)(C(C)=O)CO1

1: C1-S2-C3-C4 -176°; C5-C6-S7-C8 -61°; C6-S7-C8-N9 -6°; C5-C6-C18-C19 160°; S2 on C3 axial; S7 on C6 equatorial; C18 on C6 axial | 0.00
2: C1-S2-C3-C4 -173°; C5-C6-S7-C8 75°; C6-S7-C8-N9 2°; C5-C6-C18-C19 17° | 1.14
3: C1-S2-C3-C4 -174°; C5-C6-S7-C8 76°; C6-S7-C8-N9 -2°; C5-C6-C18-C19 18° | 1.15
4: C1-S2-C3-C4 -177°; C5-C6-S7-C8 14°; C6-S7-C8-N9 -95°; C5-C6-C18-C19 161°; S2 on C3 axial; S7 on C6 equatorial; C18 on C6 axial | 1.64
5: C1-S2-C3-C4 -78°; C5-C6-S7-C8 178°; C6-S7-C8-N9 75°; C5-C6-C18-C19 -33°; S2 on C3 axial; S7 on C6 equatorial; C18 on C6 axial | 4.38

## CS[C@@H]1CC[C@](Sc2nccc3cnccc23)(C(C)=O)CO1

1: C1-S2-C3-C4 -175°; C5-C6-S7-C8 -169°; C6-S7-C8-N9 1°; C5-C6-C18-C19 -112°; S2 on C3 equatorial; S7 on C6 equatorial; C18 on C6 axial | 0.00
2: C1-S2-C3-C4 -174°; C5-C6-S7-C8 -176°; C6-S7-C8-N9 9°; C5-C6-C18-C19 83° | 0.77
3: C1-S2-C3-C4 -174°; C5-C6-S7-C8 -66°; C6-S7-C8-N9 -14°; C5-C6-C18-C19 164° | 1.51
4: C1-S2-C3-C4 -176°; C5-C6-S7-C8 -171°; C6-S7-C8-N9 81°; C5-C6-C18-C19 41°; S2 on C3 equatorial; S7 on C6 equatorial; C18 on C6 axial | 3.38

## CS[C@@H]1CC[C@@H]([Si](C)(C)C)O[C@H]1[C@H](c1cccnc1)C(F)(F)F

1: C1-S2-C3-C4 -90°; C5-C6-Si7-C8 178°; O11-C12-C13-C14 71°; C12-C13-C14-C15 -62°; C12-C13-C20-F21 -46°; S2 on C3 equatorial; Si7 on C6 equatorial; C13 on C12 equatorial | 0.00
2: C1-S2-C3-C4 66°; C5-C6-Si7-C8 -59°; O11-C12-C13-C14 63°; C12-C13-C14-C15 -65°; C12-C13-C20-F21 -169°; S2 on C3 equatorial; Si7 on C6 equatorial; C13 on C12 equatorial | 0.29
3: C1-S2-C3-C4 -86°; C5-C6-Si7-C8 57°; O11-C12-C13-C14 71°; C12-C13-C14-C15 117°; C12-C13-C20-F21 -46°; S2 on C3 equatorial; Si7 on C6 equatorial; C13 on C12 equatorial | 0.73
4: C1-S2-C3-C4 -142°; C5-C6-Si7-C8 -59°; O11-C12-C13-C14 67°; C12-C13-C14-C15 -39°; C12-C13-C20-F21 -163°; S2 on C3 equatorial; Si7 on C6 equatorial; C13 on C12 equatorial | 1.60